## Isomers (computed, isolated molecules, 298.15 K)

### C9H9NO3 (±0.01 eV)

isomer,relative enthalpy (eV)
O=[N+]([O-])c1cccc(/C=C/CO)c1,0.000
O=[N+]([O-])c1cccc(/C=C\CO)c1,0.092

### C6H6ClNO4 (±0.01 eV)

isomer,relative enthalpy (eV)
O=C(O)[C@H]1C(=O)NC(=O)[C@@H]1CCl,0.000
O=C(O)[C@H]1C(=O)NC(=O)[C@H]1CCl,0.069

### C8H10F4O (±0.02 eV)

isomer,relative enthalpy (eV)
C=C[C@H](CF)OC/C=C/C(F)(F)F,0.000
C=C[C@H](OC/C=C/C(F)F)C(F)F,0.268

### C7H13NO4Si (±0.01 eV)

isomer,relative enthalpy (eV)
C[Si](C)(C)/C=N/OC(=O)CC(=O)O,0.000
C[Si](C)(C)/C=N\OC(=O)CC(=O)O,0.006

### C12H14FN3O5 (±0.013 eV)

isomer,relative enthalpy (eV)
COC(=O)[C@](C)(/C=N/[C@]1(C=O)C[C@H](F)CO1)c1conn1,0.000
COC(=O)[C@](C)(/C=N/[C@@]1(C=O)C[C@H](F)CO1)c1conn1,0.104
COC(=O)[C@](C)(/C=N\[C@]1(C=O)C[C@H](F)CO1)c1conn1,0.196
COC(=O)[C@](C)(/C=N\[C@]1(C=O)C[C@@H](F)CO1)c1conn1,0.307

### C10H15F3O3S (±0.012 eV)

isomer,relative enthalpy (eV)
CO[C@H]1CC[C@@H]2OCC[C@]2(OC(F)(F)F)CS1,0.000
CO[C@H]1CC[C@H]2OCC[C@@]2(OC(F)(F)F)CS1,0.015
CO[C@H]1CC[C@@H]2OCC[C@@]2(OC(F)(F)F)CS1,0.127
CO[C@H]1CC[C@H]2OCC[C@]2(OC(F)(F)F)CS1,0.198

### C8H17NO (±0.02 eV)

isomer,relative enthalpy (eV)
CCN(C)C(=O)CC(C)C,0.000
CCC(=N)OCC(C)(C)C,0.233
CC(C)(C)[C@H]1CCNCO1,0.490
CC[C@H]1CNC[C@@H](CO)C1,0.524
CN[C@H]1CCC[C@@H]1CCO,0.636
CC(C)[C@H]1CCN(CO)C1,0.655
CC(C)(C)[C@H]1CNCCO1,0.708
CN(C)CC(=O)C(C)(C)C,0.811
CNC[C@H](C)[C@H]1CCCO1,0.967
CN(C)[C@H]1CCCCCO1,1.133
COC/N=C/CC(C)(C)C,1.214
CN(C)C[C@H](CO)C1CC1,1.774

### C9H12O2 (±0.009 eV)

isomer,relative enthalpy (eV)
CC(=O)/C=C(\C(C)=O)C1CC1,0.000
CC(=O)/C=C(/C(C)=O)C1CC1,0.048